## Bond lengths and angles of NC(=O)[C@@H]1N[C@@H](CCO)CC[C@@H]1S (calculated, gas phase, atoms numbered as in the SMILES, hydrogens last)

bond: length (Å)
N1-C2: 1.353
C2=O3: 1.218
C2-C4: 1.535
C4-N5: 1.470
N5-C6: 1.480
C6-C7: 1.523
C7-C8: 1.521
C8-O9: 1.418
C6-C10: 1.524
C10-C11: 1.529
C11-C12: 1.524
C12-S13: 1.813
C12-C4: 1.532

angle: value (degrees)
N1-C2-O3: 122.5
N1-C2-C4: 113.9
O3-C2-C4: 123.6
C2-C4-N5: 108.4
C2-C4-C12: 114.5
N5-C4-C12: 111.1
C4-N5-C6: 111.9
N5-C6-C7: 109.5
N5-C6-C10: 111.7
C7-C6-C10: 113.0
C6-C7-C8: 113.3
C7-C8-O9: 112.9
C6-C10-C11: 111.5
C10-C11-C12: 110.1